Geometry and vibrations (computed, isolated molecules, Å, at the energy minimum)

NCCc1cccc(Br)c1, C8H10BrN:

Vibrational wavenumbers, cm⁻¹: 33, 89, 137, 169, 201, 255, 296, 319, 380, 429, 449, 516, 602, 676, 708, 794, 822, 860, 877, 906, 927, 939, 994, 1014, 1055, 1095, 1110, 1126, 1168, 1184, 1214, 1233, 1310, 1333, 1343, 1368, 1424, 1459, 1487, 1510, 1518, 1617, 1643, 1659, 2980, 3049, 3080, 3105, 3185, 3189, 3199, 3216, 3499, 3586
Zero-point energy: 433 kJ/mol
Entropy at 298.15 K (vibrations below 60 cm^-1 counted as 60): 415.6 J/(mol K)
Rotational constants (GHz): 1.860, 0.450, 0.394

20
C8H10BrN
H 0.3253 1.0804 2.1820
H 0.0648 -2.1139 0.3567
H -1.1148 0.0616 2.1045
C -1.3677 0.1058 -0.5192
H -0.4644 1.1578 -3.6233
C 0.7292 -1.0121 1.9411
C -0.1255 0.2245 1.6774
H -2.3219 0.0166 -2.4395
H 1.7411 -0.8291 1.5591
N 0.0932 -2.1934 1.3658
C 0.7921 1.1556 -0.4665
C -0.2495 0.5139 0.2064
H -2.1763 -0.3959 -0.0054
C -1.4479 0.3349 -1.8891
Br 2.1226 2.2453 -2.7234
C 0.6993 1.3748 -1.8325
H 0.8095 -1.1629 3.0176
H 0.6337 -3.0214 1.5757
H 1.6696 1.4845 0.0735
C -0.4123 0.9730 -2.5610

Cc1ccc(C[C@@H](CO)[Si](C)(C)C)cc1, C13H22OSi:

Vibrational wavenumbers, cm⁻¹: 14, 28, 35, 45, 64, 95, 117, 147, 156, 162, 169, 179, 192, 198, 222, 234, 261, 280, 297, 327, 375, 384, 414, 479, 521, 577, 624, 652, 677, 688, 699, 703, 722, 752, 766, 785, 823, 850, 854, 861, 866, 874, 891, 926, 961, 983, 994, 1007, 1041, 1064, 1096, 1112, 1131, 1157, 1183, 1201, 1232, 1246, 1266, 1280, 1284, 1285, 1292, 1326, 1341, 1348, 1368, 1417, 1444, 1444, 1457, 1462, 1464, 1469, 1473, 1480, 1491, 1496, 1503, 1530, 1554, 1623, 1665, 2997, 3009, 3024, 3025, 3028, 3031, 3038, 3043, 3090, 3104, 3105, 3105, 3107, 3108, 3114, 3125, 3127, 3157, 3163, 3175, 3181, 3855
Zero-point energy: 837 kJ/mol
Entropy at 298.15 K (vibrations below 60 cm^-1 counted as 60): 589.8 J/(mol K)
Rotational constants (GHz): 1.183, 0.243, 0.227

37
C13H22OSi
H 3.2544 -0.1064 1.7059
H -0.6707 2.3173 -3.8594
H 1.3713 -1.3018 4.3911
H -0.8251 -0.8276 1.0128
H -4.1690 2.9807 -3.0910
C 0.6055 0.6105 0.2938
C 0.7504 -0.9142 3.5818
H 0.9256 1.2092 -2.3412
C -3.1438 3.2973 -3.2774
H 0.6788 1.1660 1.2324
H 0.0241 -3.7452 2.0768
C -0.0358 1.5364 -1.9655
H -0.3080 -2.6608 -0.4422
H 3.4125 -1.5248 0.6670
C -0.9383 2.1616 -2.8218
C -2.4989 2.3681 -1.0239
Si 1.2946 -1.6111 1.9309
O 1.4511 -1.8304 -1.1718
C -0.3500 1.3200 -0.6266
C 0.1904 -0.8431 0.5962
H -0.5089 -1.1937 -1.4172
H 3.7206 -1.6537 2.4063
C -1.5992 1.7446 -0.1702
C 0.1221 -1.6806 -0.6673
C -2.1818 2.5895 -2.3655
H -3.1004 4.3764 -3.1252
H -3.4604 2.6918 -0.6449
H 0.8293 0.1741 3.6007
H 1.4152 -3.9007 0.9975
H -2.9105 3.0995 -4.3218
H 1.6002 0.6065 -0.1533
H 1.6443 -3.9201 2.7461
H -0.2853 -1.1779 3.8019
H 1.4043 -2.2937 -2.0092
H -1.8682 1.5867 0.8676
C 1.0699 -3.4668 1.9365
C 3.0896 -1.1835 1.6499

C#C[C@@H](C)CCBr, C6H9Br:

Vibrational wavenumbers, cm⁻¹: 43, 106, 146, 210, 246, 264, 280, 440, 521, 555, 595, 646, 653, 749, 872, 904, 974, 1028, 1089, 1104, 1150, 1178, 1244, 1295, 1329, 1375, 1387, 1416, 1475, 1485, 1502, 1509, 2169, 3027, 3042, 3053, 3086, 3105, 3121, 3133, 3171, 3463
Zero-point energy: 348 kJ/mol
Entropy at 298.15 K (vibrations below 60 cm^-1 counted as 60): 386.8 J/(mol K)
Rotational constants (GHz): 2.992, 0.853, 0.764

16
C6H9Br
C -2.3070 -0.9464 -0.7491
H 1.8385 0.5340 0.2619
H -0.1109 0.7764 -2.0826
C -1.3751 -0.4906 -0.1340
C 0.7743 1.0592 -1.5212
H 0.9321 -0.4107 2.3683
H 1.6395 1.0781 -2.1746
H -0.7587 -0.9180 2.4704
H 1.2537 -0.8276 -0.6932
H -3.1380 -1.3412 -1.2786
C 0.9922 0.1673 -0.3206
H -0.4871 1.0404 0.9523
C -0.2240 0.0403 0.6006
C 0.1007 -0.8375 1.8085
H 0.3778 -1.8409 1.4869
Br 0.4919 2.9171 -0.9952